# Enthalpies of isomers, computed (gas phase, 298.15 K)

## C14H13NO3 (±0.012 eV)

isomer,ΔH relative to the lowest isomer listed (eV)
O=[N+]([O-])c1ccc([C@H]2CC[C@@H]2c2ccco2)cc1,0.000
O=[N+]([O-])c1ccc([C@H]2CC[C@H]2c2ccco2)cc1,0.069

## C5H5BrF2O (±0.018 eV)

isomer,ΔH relative to the lowest isomer listed (eV)
O=C(/C=C/Br)CC(F)F,0.000
O=C(/C=C/C(F)F)CBr,0.097

## C5H13PS2 (±0.016 eV)

isomer,ΔH relative to the lowest isomer listed (eV)
CCSSCP(C)C,0.000
CSCSCP(C)C,0.331

## C11H13F2NO (±0.03 eV)

isomer,ΔH relative to the lowest isomer listed (eV)
Cc1ccc(CC(=O)NCC(F)F)cc1,0.000
CN(Cc1ccccc1)C(=O)CC(F)F,0.458
Cc1ccc(CC(=N)OCC(F)F)cc1,0.770
CC[C@H](C)c1ccnc(C(F)F)c1C=O,1.033
CO/C(Cc1ccc(F)cc1)=N/CCF,1.512
CN(/C=C/C(F)F)COc1ccccc1,1.799
C#CC(F)(F)c1[nH]c(CO)cc1C(C)C,2.829

## C8H16OSi (±0.009 eV)

isomer,ΔH relative to the lowest isomer listed (eV)
C=CCO/C=C/[Si](C)(C)C,0.000
C=CCO/C=C\[Si](C)(C)C,0.045

## C13H15NO2S (±0.012 eV)

isomer,ΔH relative to the lowest isomer listed (eV)
CS(=O)(=O)/C=C/C=C/C=C/c1ccc(N)cc1,0.000
CS(=O)(=O)/C=C/C=C\C=C\c1ccc(N)cc1,0.057
CS(=O)(=O)/C=C/C=C/C=C\c1ccc(N)cc1,0.113
CS(=O)(=O)/C=C/C=C\C=C/c1ccc(N)cc1,0.186